Bond strengths, calculated (gas phase, 298.15 K, from a machine-learned potential, ±0.5 kcal/mol)

CC(=O)Nc1cscn1:

bond  radicals formed                           bond dissociation enthalpy (kcal/mol)
C-H   CC(=O)Nc1[c]scn1 + [H] (hydrogen atom)    119.9
C-N   CC([NH])=O + [c]1cscn1                    115.4
C-H   CC(=O)Nc1cs[c]n1 + [H] (hydrogen atom)    112.6
N-H   CC(=O)[N]c1cscn1 + [H] (hydrogen atom)    99.1
C-H   [CH2]C(=O)Nc1cscn1 + [H] (hydrogen atom)  97.9
C-C   [CH3] (methyl radical) + O=[C]Nc1cscn1    89.5
C-N   C[C]=O (acetyl radical) + [NH]c1cscn1     84.0

CC#CNC(=S)NC:

bond  radicals formed                          bond dissociation enthalpy (kcal/mol)
C-N   [C]#CC + CNC([NH])=S                     112.8
C-C   [CH3] (methyl radical) + [C]#CNC(=S)NC   110.9
N-H   CC#CNC(=S)[N]C + [H] (hydrogen atom)     100.5
C-N   CC#CN[C]=S + C[NH]                       97.0
C-H   [CH2]NC(=S)NC#CC + [H] (hydrogen atom)   93.9
C-H   [CH2]C#CNC(=S)NC + [H] (hydrogen atom)   89.3
N-H   CC#C[N]C(=S)NC + [H] (hydrogen atom)     88.7
C-N   CC#CNC([NH])=S + [CH3] (methyl radical)  82.6
C-N   CC#C[NH] + CN[C]=S                       74.8

CSc1ncc(S)cn1:

bond  radicals formed                          bond dissociation enthalpy (kcal/mol)
C-H   CSc1n[c]c(S)cn1 + [H] (hydrogen atom)    106.6
C-H   [CH2]Sc1ncc(S)cn1 + [H] (hydrogen atom)  95.2
C-S   CSc1nc[c]cn1 + [SH] (sulfanyl radical)   89.1
C-S   C[S] + Sc1cn[c]nc1                       87.2
S-H   CSc1ncc([S])cn1 + [H] (hydrogen atom)    78.7
C-S   [CH3] (methyl radical) + [S]c1ncc(S)cn1  77.4

O=CCC(O)F:

bond  radicals formed                       bond dissociation enthalpy (kcal/mol)
C-F   O=CC[CH]O + [F] (fluorine atom)       116.7
O-H   [O]C(F)CC=O + [H] (hydrogen atom)     107.1
C-O   O=CC[CH]F + [OH] (hydroxyl radical)   105.6
C-H   O=CC[C](O)F + [H] (hydrogen atom)     98.0
C-H   O=C[CH]C(O)F + [H] (hydrogen atom)    94.6
C-H   O=[C]CC(O)F + [H] (hydrogen atom)     90.3
C-C   [CH]=O (formyl radical) + [CH2]C(O)F  85.3
C-C   [CH2]C=O + O[CH]F                     85.3

C(=CC1CC1c1ccco1)C1CCC1:

bond  radicals formed                                   bond dissociation enthalpy (kcal/mol)
C-C   [CH]1CC1C=CC1CCC1 + [c]1ccco1                     122.1
C-H   [c]1ccoc1C1CC1C=CC1CCC1 + [H] (hydrogen atom)     120.8
C-H   [c]1coc(C2CC2C=CC2CCC2)c1 + [H] (hydrogen atom)   120.8
C-H   [c]1ccc(C2CC2C=CC2CCC2)o1 + [H] (hydrogen atom)   120.6
C-C   [CH]=CC1CCC1 + [CH]1CC1c1ccco1                    110.7
C-H   [C](=CC1CC1c1ccco1)C1CCC1 + [H] (hydrogen atom)   109.6
C-H   [CH]1C(C=CC2CCC2)C1c1ccco1 + [H] (hydrogen atom)  109.4
C-H   [C](=CC1CCC1)C1CC1c1ccco1 + [H] (hydrogen atom)   107.7
C-C   [CH]=CC1CC1c1ccco1 + [CH]1CCC1                    102.2
C-H   [CH]1CCC1C=CC1CC1c1ccco1 + [H] (hydrogen atom)    101.0
C-H   [CH]1CC(C=CC2CC2c2ccco2)C1 + [H] (hydrogen atom)  100.6
C-H   C(=CC1C[C]1c1ccco1)C1CCC1 + [H] (hydrogen atom)   97.0
C-H   C(=CC1CCC1)[C]1CC1c1ccco1 + [H] (hydrogen atom)   94.8
C-H   C(=CC1CC1c1ccco1)[C]1CCC1 + [H] (hydrogen atom)   84.2

FCC1CCC=CC1c1ccncc1:

bond  radicals formed                               bond dissociation enthalpy (kcal/mol)
C-H   FCC1CCC=CC1c1[c]cncc1 + [H] (hydrogen atom)   113.3
C-F   [F] (fluorine atom) + [CH2]C1CCC=CC1c1ccncc1  113.3
C-H   FCC1CCC=[C]C1c1ccncc1 + [H] (hydrogen atom)   110.2
C-H   FCC1CC[C]=CC1c1ccncc1 + [H] (hydrogen atom)   109.6
C-H   FCC1CCC=CC1c1c[c]ncc1 + [H] (hydrogen atom)   107.2
C-H   F[CH]C1CCC=CC1c1ccncc1 + [H] (hydrogen atom)  100.1
C-H   FCC1[CH]CC=CC1c1ccncc1 + [H] (hydrogen atom)  99.3
C-H   FC[C]1CCC=CC1c1ccncc1 + [H] (hydrogen atom)   98.0
C-C   [CH2]F + [CH]1CCC=CC1c1ccncc1                 92.0
C-C   FCC1[CH]C=CCC1 + [c]1ccncc1                   87.4
C-H   FCC1C[CH]C=CC1c1ccncc1 + [H] (hydrogen atom)  83.9
C-H   FCC1CCC=C[C]1c1ccncc1 + [H] (hydrogen atom)   83.0

N#CCNC(=O)OCF:

bond  radicals formed                         bond dissociation enthalpy (kcal/mol)
C-F   [CH2]OC(=O)NCC#N + [F] (fluorine atom)  115.7
N-H   N#CC[N]C(=O)OCF + [H] (hydrogen atom)   110.4
C-C   [C]#N + [CH2]NC(=O)OCF                  110.1
C-H   N#CCNC(=O)O[CH]F + [H] (hydrogen atom)  102.4
C-N   N#CC[NH] + O=[C]OCF                     102.0
C-O   N#CCNC([O])=O + [CH2]F                  96.3
C-O   N#CCN[C]=O + [O]CF                      95.6
C-N   [CH2]C#N + [NH]C(=O)OCF                 86.1
C-H   N#C[CH]NC(=O)OCF + [H] (hydrogen atom)  85.5

CN(C)CC(O)CC(F)(F)F:

bond  radicals formed                                bond dissociation enthalpy (kcal/mol)
C-F   CN(C)CC(O)C[C](F)F + [F] (fluorine atom)       126.9
O-H   CN(C)CC([O])CC(F)(F)F + [H] (hydrogen atom)    106.0
C-H   CN(C)CC(O)[CH]C(F)(F)F + [H] (hydrogen atom)   102.5
C-C   [CH2]C(O)CN(C)C + F[C](F)F                     101.2
C-O   CN(C)C[CH]CC(F)(F)F + [OH] (hydroxyl radical)  96.1
C-H   CN(C)[CH]C(O)CC(F)(F)F + [H] (hydrogen atom)   94.1
C-H   [CH2]N(C)CC(O)CC(F)(F)F + [H] (hydrogen atom)  93.8
C-H   CN(C)C[C](O)CC(F)(F)F + [H] (hydrogen atom)    92.0
C-C   CN(C)C[CH]O + [CH2]C(F)(F)F                    87.7
C-N   C[N]C + [CH2]C(O)CC(F)(F)F                     82.8
C-C   [CH2]N(C)C + O[CH]CC(F)(F)F                    80.3
C-N   [CH3] (methyl radical) + C[N]CC(O)CC(F)(F)F    78.4